**Electron affinities of radicals (computed, isolated molecules, 298.15 K, from a machine-learned potential, ±1.9 kJ/mol)**

| radical | anion | electron affinity (kJ/mol) |
| --- | --- | --- |
| CC(C[O])P(C)C | CC(C[O-])P(C)C | 202.9 |
| C[C](CO)S(C)(=O)=O | C[C-](CO)S(C)(=O)=O | 199.5 |
| CC(C[O])S(C)(=O)=O | CC(C[O-])S(C)(=O)=O | 262.6 |
| [CH2]S(=O)(=O)C(C)CO | [CH2-]S(=O)(=O)C(C)CO | 249.8 |
| CC(C[O])[N+](=O)[O-] | CC(C[O-])[N+](=O)[O-] | 257.7 |
| CC(C[O])c1ccc(C#N)cc1 | CC(C[O-])c1ccc(C#N)cc1 | 243.4 |
| CC(C[O])c1ccc(C(F)(F)F)cc1 | CC(C[O-])c1ccc(C(F)(F)F)cc1 | 231.5 |